Effects of one substituent (calculated, gas phase, 298.15 K, ±2 kJ/mol):

Bond dissociation enthalpy:

| substituent | molecule | product | bond dissociation enthalpy (kJ/mol) |
| --- | --- | --- | --- |
| ethyl | CCNC(=O)NCC | CC[NH] + CCN[C]=O | 389.7 |
| allyl | C=CCNC(=O)NCC | C=CCN[C]=O + CC[NH] | 392.0 |
| cyclopropyl | CCNC(=O)NC1CC1 | CC[NH] + O=[C]NC1CC1 | 398.2 |
| oxiranyl | CCNC(=O)NC1CO1 | CC[NH] + O=[C]NC1CO1 | 400.8 |
| fluoromethyl | CCNC(=O)NCF | CC[NH] + O=[C]NCF | 401.0 |

| substituent | molecule | product | bond dissociation enthalpy (kJ/mol) |
| --- | --- | --- | --- |
| H | CSSCCO | CS[S] + [CH2]CO | 253.8 |
| 2-furyl | OCCSSCc1ccco1 | [CH2]CO + [S]SCc1ccco1 | 258.6 |
| 2-thienyl | OCCSSCc1cccs1 | [CH2]CO + [S]SCc1cccs1 | 260.6 |
| phenyl | OCCSSCc1ccccc1 | [CH2]CO + [S]SCc1ccccc1 | 262.9 |
| nitro | O=[N+]([O-])CSSCCO | O=[N+]([O-])CS[S] + [CH2]CO | 271.3 |

Proton affinity:

| substituent | molecule | product | proton affinity (kJ/mol) |
| --- | --- | --- | --- |
| 4-nitrophenyl | CC(C)OC(=O)Cc1ccc([N+](=O)[O-])cc1 | CC(C)[OH+]C(=O)Cc1ccc([N+](=O)[O-])cc1 | 765.9 |
| 4-(trifluoromethyl)phenyl | CC(C)OC(=O)Cc1ccc(C(F)(F)F)cc1 | CC(C)[OH+]C(=O)Cc1ccc(C(F)(F)F)cc1 | 778.9 |
| cyclobutyl | CC(C)OC(=O)CC1CCC1 | CC(C)[OH+]C(=O)CC1CCC1 | 783.6 |
| propynyl | CC#CCC(=O)OC(C)C | CC#CCC(=O)[OH+]C(C)C | 796.2 |
| formyl | CC(C)OC(=O)CC=O | CC(C)[OH+]C(=O)CC=O | 810.4 |